## Reaction enthalpies from bond strengths (computed, isolated molecules, 298.15 K, bond dissociation enthalpies in kcal/mol, from a machine-learned potential, ±0.5 kcal/mol)

NC(=O)CC(=O)C(=O)CC(F)F + S → NC(=O)CS + O=CC(=O)CC(F)F
Broken: C-C in NC(=O)CC(=O)C(=O)CC(F)F 81.8, S-H in S 90.9
Formed: C-S in NC(=O)CS 71.5, C-H in O=CC(=O)CC(F)F 89.1
ΔH = 172.7 - 160.6 = 12.1 kcal/mol

NCC(=O)C(=O)CCCl + N → NC(=O)CCCl + NCC=O
Broken: C-C in NCC(=O)C(=O)CCCl 72.9, N-H in N 107.2
Formed: C-N in NC(=O)CCCl 99.3, C-H in NCC=O 88.9
ΔH = 180.1 - 188.2 = -8.1 kcal/mol